## Electron affinities of radicals, calculated (isolated molecules, 298.15 K, ±0.5 kcal/mol)

radical	anion	electron affinity (kcal/mol)
C=C(C)C=CC=C[CH]C#N	C=C(C)C=CC=C[CH-]C#N	45.9
C=C(C)C=CC=CC[O]	C=C(C)C=CC=CC[O-]	50.2
C=CC=CC([O])=O	C=CC=CC(=O)[O-]	80.7